**Deprotonation enthalpies (computed, gas phase, 298.15 K, ±2 kJ/mol)**

**C#CC1=NCCO1**

| ion formed | atom | deprotonation enthalpy (kJ/mol) |
| --- | --- | --- |
| [C-]#CC1=NCCO1 | C | 1527 |

**COC(=O)C1CC(CO)C(=O)O1**

| ion formed | atom | deprotonation enthalpy (kJ/mol) |
| --- | --- | --- |
| COC(=O)C1C[C-](CO)C(=O)O1 | C | 1495 |
| COC(=O)[C-]1CC(CO)C(=O)O1 | C | 1503 |
| COC(=O)C1CC(C[O-])C(=O)O1 | O | 1511 |

**Nc1ccccc1C(=O)C1CCCNC1**

| ion formed | atom | deprotonation enthalpy (kJ/mol) |
| --- | --- | --- |
| [NH-]c1ccccc1C(=O)C1CCCNC1 | N | 1492 |
| Nc1ccccc1C(=O)[C-]1CCCNC1 | C | 1496 |
| Nc1ccccc1C(=O)C1CCC[N-]C1 | N | 1589 |

**N#CC1CN(C(=O)O)CCO1**

| ion formed | atom | deprotonation enthalpy (kJ/mol) |
| --- | --- | --- |
| N#CC1CN(C(=O)[O-])CCO1 | O | 1391 |
| N#C[C-]1CN(C(=O)O)CCO1 | C | 1527 |

**C#CC1CCCC(C)C1**

| ion formed | atom | deprotonation enthalpy (kJ/mol) |
| --- | --- | --- |
| [C-]#CC1CCCC(C)C1 | C | 1585 |

**CC(=O)CC1CNC1=O**

| ion formed | atom | deprotonation enthalpy (kJ/mol) |
| --- | --- | --- |
| CC(=O)CC1C[N-]C1=O | N | 1474 |
| CC(=O)[CH-]C1CNC1=O | C | 1497 |
| [CH2-]C(=O)CC1CNC1=O | C | 1508 |
| CC(=O)C[C-]1CNC1=O | C | 1534 |

**CC(=O)NCNS(C)(=O)=O**

| ion formed | atom | deprotonation enthalpy (kJ/mol) |
| --- | --- | --- |
| CC(=O)NC[N-]S(C)(=O)=O | N | 1420 |
| CC(=O)[N-]CNS(C)(=O)=O | N | 1431 |
| [CH2-]S(=O)(=O)NCNC(C)=O | C | 1506 |
| [CH2-]C(=O)NCNS(C)(=O)=O | C | 1529 |

**NC(CF)C(=O)NCC1CO1**

| ion formed | atom | deprotonation enthalpy (kJ/mol) |
| --- | --- | --- |
| NC(CF)C(=O)[N-]CC1CO1 | N | 1460 |
| N[C-](CF)C(=O)NCC1CO1 | C | 1521 |

**C#CCOCCc1ccccc1**

| ion formed | atom | deprotonation enthalpy (kJ/mol) |
| --- | --- | --- |
| [C-]#CCOCCc1ccccc1 | C | 1554 |